**Enthalpies of isomers (calculated, isolated molecules, 298.15 K)**

C5H7BrN2O2 (±0.009 eV)

isomer                           relative enthalpy (eV)
C=C[C@@H](N/C=C\Br)[N+](=O)[O-]  0.000
C=C[C@@H](N/C=C/Br)[N+](=O)[O-]  0.128

C11H14O3S (±0.03 eV)

isomer                        relative enthalpy (eV)
CC(=O)Cc1cccc(CS(C)(=O)=O)c1  0.000
CC(=O)CCc1cccc(S(C)(=O)=O)c1  0.103
O=S(=O)(OCC1CCC1)c1ccccc1     1.065
COS(=O)(=O)c1cccc(C2CCC2)c1   1.078
CS(=O)(=O)c1cccc(OCC2CC2)c1   1.485
CS(=O)(=O)COc1cccc(C2CC2)c1   1.548

C10H15N5O2 (±0.012 eV)

isomer                                  relative enthalpy (eV)
C#C[C@@](C)(OC)N(C)c1c(/C=N\O)n[nH]c1N  0.000
C#C[C@@](C)(OC)N(C)c1c(/C=N/O)n[nH]c1N  0.006